# Conformers (calculated, gas phase, atoms numbered as in the SMILES, hydrogens last, ±0.004 eV)

## Cc1c(N)ccc(NC[C@H]2CC[C@@H](C(=O)O)N2)c1OC(F)(F)F

conformer: shape | relative energy (eV)
1: C2-C3-N4-H27 159°; C6-C7-N8-C9 24°; C7-N8-C9-C10 -180°; N8-C9-C10-C11 -176°; C12-C13-C14-O15 -54°; hydrogen bond O16-H···N17 1.90 Å | 0.000
2: C2-C3-N4-H27 159°; C6-C7-N8-C9 -25°; C7-N8-C9-C10 -175°; N8-C9-C10-C11 -57°; C12-C13-C14-O15 -53°; hydrogen bond O16-H···N17 1.93 Å | 0.016
3: C2-C3-N4-H27 -164°; C6-C7-N8-C9 -28°; C7-N8-C9-C10 -173°; N8-C9-C10-C11 -64°; C12-C13-C14-O15 -13° | 0.079
4: C2-C3-N4-H27 -39°; C6-C7-N8-C9 -31°; C7-N8-C9-C10 -171°; N8-C9-C10-C11 -64°; C12-C13-C14-O15 -10°; hydrogen bond N8-H···N17 2.28 Å | 0.082
5: C2-C3-N4-H27 31°; C6-C7-N8-C9 -30°; C7-N8-C9-C10 -174°; N8-C9-C10-C11 -57°; C12-C13-C14-O15 -68° | 0.096

## C#C[C@@H]1C=C[C@H](C(=C)C)C=C1

conformer: shape; relative energy (eV)
1: C5-C6-C7-C8 117°; 0.000
2: C5-C6-C7-C8 -62°; 0.096

## C#C[C@@H]1C=C[C@@H](C(=C)C)C=C1

1: C5-C6-C7-C8 -117°; 0.000
2: C5-C6-C7-C8 63°; 0.096

## Nc1ccc(CC(=O)/N=C/c2ccccc2)cc1

conformer: shape | relative energy (eV)
1: H19-N1-C2-C3 26°; C4-C5-C6-C7 77°; C5-C6-C7-O8 -109°; C6-C7-N9-C10 -103°; N9-C10-C11-C12 1° | 0.000
2: H19-N1-C2-C3 156°; C4-C5-C6-C7 83°; C5-C6-C7-O8 -111°; C6-C7-N9-C10 -118°; N9-C10-C11-C12 -179° | 0.003
3: H19-N1-C2-C3 -27°; C4-C5-C6-C7 81°; C5-C6-C7-O8 -113°; C6-C7-N9-C10 -123°; N9-C10-C11-C12 -180° | 0.006
4: H19-N1-C2-C3 -27°; C4-C5-C6-C7 74°; C5-C6-C7-O8 -113°; C6-C7-N9-C10 -122°; N9-C10-C11-C12 -179° | 0.008
5: H19-N1-C2-C3 27°; C4-C5-C6-C7 -88°; C5-C6-C7-O8 100°; C6-C7-N9-C10 -143°; N9-C10-C11-C12 -178° | 0.042

## Nc1ccc(CC(=O)/N=C\c2ccccc2)cc1

1: H19-N1-C2-C3 -156°; C4-C5-C6-C7 -80°; C5-C6-C7-O8 127°; C6-C7-N9-C10 94°; N9-C10-C11-C12 37° | 0.000
2: H19-N1-C2-C3 -157°; C4-C5-C6-C7 80°; C5-C6-C7-O8 -126°; C6-C7-N9-C10 -95°; N9-C10-C11-C12 -34° | 0.017
3: H19-N1-C2-C3 -26°; C4-C5-C6-C7 83°; C5-C6-C7-O8 -97°; C6-C7-N9-C10 -98°; N9-C10-C11-C12 -22° | 0.029

## O=C(COC(F)(F)F)O/N=C/S

1: O1-C2-C3-O4 1°; C2-C3-O4-C5 -98°; C3-O4-C5-F6 -67°; O1-C2-O9-N10 -179°; C2-O9-N10-C11 -178° | 0.000
2: O1-C2-C3-O4 -163°; C2-C3-O4-C5 88°; C3-O4-C5-F6 68°; O1-C2-O9-N10 4°; C2-O9-N10-C11 -176° | 0.002
3: O1-C2-C3-O4 0°; C2-C3-O4-C5 -180°; C3-O4-C5-F6 -60°; O1-C2-O9-N10 -180°; C2-O9-N10-C11 -180° | 0.002
4: O1-C2-C3-O4 -6°; C2-C3-O4-C5 -95°; C3-O4-C5-F6 173°; O1-C2-O9-N10 -2°; C2-O9-N10-C11 179° | 0.010
5: O1-C2-C3-O4 0°; C2-C3-O4-C5 -179°; C3-O4-C5-F6 61°; O1-C2-O9-N10 0°; C2-O9-N10-C11 179° | 0.018

16
O=C(COC(F)(F)F)O/N=C/S conformer 1, 0.000 eV
O -1.6253 -0.8360 1.5625
C -0.6480 -0.4156 1.0303
C -0.6318 0.6334 -0.0686
O -1.9593 1.0452 -0.3520
C -2.5232 0.4477 -1.4127
F -1.9167 0.7896 -2.5594
F -3.7814 0.8272 -1.4814
F -2.4726 -0.8836 -1.3448
O 0.5709 -0.8865 1.4294
N 1.6510 -0.2919 0.7192
C 2.7370 -0.8209 1.1271
S 4.2820 -0.3433 0.4972
H -0.1271 0.2534 -0.9536
H -0.0897 1.5104 0.2705
H 2.7497 -1.5939 1.8888
H 3.7846 0.5647 -0.3524

16
O=C(COC(F)(F)F)O/N=C/S conformer 2, 0.002 eV
O 2.1415 -0.4232 0.7405
C 1.1614 -0.3621 0.0630
C 1.2164 0.0060 -1.4089
O -0.0300 0.3973 -1.9739
C -0.3060 1.7066 -1.8652
F 0.5151 2.4567 -2.6071
F -0.1955 2.1499 -0.6096
F -1.5407 1.9054 -2.2794
O -0.1038 -0.6552 0.4348
N -0.1903 -0.9937 1.8180
C -1.3980 -1.3303 2.0519
S -1.9072 -1.7964 3.6445
H 1.5293 -0.8765 -1.9600
H 1.9718 0.7783 -1.5311
H -2.1628 -1.3444 1.2821
H -0.7012 -1.6184 4.2003

16
O=C(COC(F)(F)F)O/N=C/S conformer 3, 0.002 eV
O 1.7817 -0.5770 -1.8767
C 1.1869 -0.4246 -0.8580
C -0.2020 0.1591 -0.7298
O -0.6243 0.4770 -2.0482
C -1.8496 1.0136 -2.1151
F -2.7923 0.1995 -1.6236
F -2.1265 1.2587 -3.3783
F -1.9443 2.1598 -1.4292
O 1.7828 -0.7975 0.3134
N 0.9611 -0.5636 1.4509
C 1.5990 -0.9381 2.4896
S 0.9161 -0.8088 4.0797
H -0.1739 1.0482 -0.1025
H -0.8693 -0.5669 -0.2692
H 2.5989 -1.3556 2.4317
H -0.2442 -0.2839 3.6652

16
O=C(COC(F)(F)F)O/N=C/S conformer 4, 0.010 eV
O -0.6245 -1.2663 0.8134
C -0.4442 -0.3128 0.1298
C -0.3308 -0.2923 -1.3847
O -0.3258 -1.6061 -1.9127
C 0.8948 -2.1253 -2.1232
F 0.7528 -3.3844 -2.4763
F 1.6760 -2.0594 -1.0441
F 1.5473 -1.4829 -3.1021
O -0.3271 0.9809 0.5454
N -0.4916 1.1072 1.9547
C -0.3456 2.3373 2.2578
S -0.4810 2.8748 3.9037
H 0.5514 0.2692 -1.6875
H -1.2076 0.2044 -1.7920
H -0.1307 3.1049 1.5212
H -0.7134 1.6509 4.3966